Conformers of CC(=O)Nc1ccc2ccncc2c1/C=N\c1ccnnc1, computed (isolated molecules, atoms numbered as in the SMILES, hydrogens last, machine-learned potential, ±0.4 kJ/mol)

conformer,shape,relative energy (kJ/mol)
1,C1-C2-N4-C5 -172°; C2-N4-C5-C6 -22°; C13-C14-C15-N16 125°; C15-N16-C17-C18 -54°,0.0
2,C1-C2-N4-C5 173°; C2-N4-C5-C6 -130°; C13-C14-C15-N16 -113°; C15-N16-C17-C18 65°,0.7
3,C1-C2-N4-C5 174°; C2-N4-C5-C6 11°; C13-C14-C15-N16 -123°; C15-N16-C17-C18 -133°,4.9
4,C1-C2-N4-C5 -180°; C2-N4-C5-C6 6°; C13-C14-C15-N16 -121°; C15-N16-C17-C18 -131°,5.6